**Enthalpies of homolysis (calculated, gas phase, 298.15 K, some bonds left out, ±0.5 kcal/mol)**

NC(C(=O)O)c1ccncc1:

bond,radicals formed,enthalpy of homolysis (kcal/mol)
C-N,[NH2] + O=C(O)[CH]c1ccncc1,71.2
C-C,N[CH]c1ccncc1 + O=[C]O,70.8
C-O,NC([C]=O)c1ccncc1 + [OH],108.9
C-C,N[CH]C(=O)O + [c]1ccncc1,80.8
N-H,[NH]C(C(=O)O)c1ccncc1 + [H],101.8
C-H,N[C](C(=O)O)c1ccncc1 + [H],73.2
C-H,NC(C(=O)O)c1[c]cncc1 + [H],112.6
C-H,NC(C(=O)O)c1c[c]ncc1 + [H],107.4

NC(CO)C(=O)O:

bond,radicals formed,enthalpy of homolysis (kcal/mol)
C-N,[NH2] + O=C(O)[CH]CO,82.8
C-C,N[CH]C(=O)O + [CH2]O,69.6
C-O,[CH2]C(N)C(=O)O + [OH],97.3
C-C,N[CH]CO + O=[C]O,87.1
C-O,NC([C]=O)CO + [OH],109.7
N-H,[NH]C(CO)C(=O)O + [H],102.5
C-H,N[C](CO)C(=O)O + [H],81.2
C-H,NC([CH]O)C(=O)O + [H],94.5
O-H,NC(C[O])C(=O)O + [H],107.6

NC(Cc1ccccc1)C(=O)O:

bond,radicals formed,enthalpy of homolysis (kcal/mol)
C-N,[NH2] + O=C(O)[CH]Cc1ccccc1,82.2
C-C,N[CH]C(=O)O + [CH2]c1ccccc1,59.5
C-C,[CH2]C(N)C(=O)O + [c]1ccccc1,104.8
C-C,N[CH]Cc1ccccc1 + O=[C]O,86.3
C-O,NC([C]=O)Cc1ccccc1 + [OH],109.0
N-H,[NH]C(Cc1ccccc1)C(=O)O + [H],101.7
C-H,N[C](Cc1ccccc1)C(=O)O + [H],79.3
C-H,NC([CH]c1ccccc1)C(=O)O + [H],91.3
C-H,NC(Cc1[c]cccc1)C(=O)O + [H],112.0
C-H,NC(Cc1c[c]ccc1)C(=O)O + [H],112.7
C-H,NC(Cc1cc[c]cc1)C(=O)O + [H],113.0